Computed electron affinities of radicals (isolated molecules, 298.15 K, from a machine-learned potential, ±0.5 kcal/mol):

radical: anion; electron affinity (kcal/mol)
- COC(=O)[CH]OCC(C)(C)C: COC(=O)[CH-]OCC(C)(C)C; 31.5